## Reaction enthalpies from bond strengths (calculated, isolated molecules, 298.15 K, bond dissociation enthalpies in kcal/mol, ±0.6 kcal/mol)

CC(C)C1CCCCC1C(=O)O + ClCl → Cl + CC(C)C1CCCC(Cl)C1C(=O)O: ΔH -31.7 kcal/mol
  broken: H-C in CC(C)C1CCCCC1C(=O)O 100.0, Cl-Cl in ClCl 57.8
  formed: H-Cl in Cl 103.0, C-Cl in CC(C)C1CCCC(Cl)C1C(=O)O 86.5

C=CCOC(=O)C[Si](C)(C)C + S → C[Si](C)(C)CC(=O)S + C=CCO: ΔH 10.9 kcal/mol
  broken: C-O in C=CCOC(=O)C[Si](C)(C)C 100.0, S-H in S 90.9
  formed: C-S in C[Si](C)(C)CC(=O)S 74.4, O-H in C=CCO 105.6